Interaction energies, calculated (gas phase, molecules kept rigid in the shapes that they have in contact, zero with the same shapes far apart, ±0.1 kcal/mol)

C#CS and ClC(Cl)Cl, S···Cl

| distance (Å) | interaction energy (kcal/mol) |
| --- | --- |
| 3.47 | -2.4 |
| 3.67 | -3.8 |
| 3.87 | -4.2 |
| 4.07 | -4.0 |
| 4.27 | -3.5 |
| 4.57 | -2.8 |
| 4.87 | -2.1 |
| 5.37 | -1.3 |
| 5.87 | -0.8 |
| 6.87 | -0.3 |
| 7.87 | -0.1 |
| 9.87 | 0.0 |

CC(=O)[O-] and c1ccc2ccccc2c1, O···H

| distance (Å) | interaction energy (kcal/mol) |
| --- | --- |
| 1.69 | -8.3 |
| 1.89 | -13.4 |
| 2.09 | -14.6 |
| 2.29 | -13.9 |
| 2.49 | -12.6 |
| 2.79 | -10.4 |
| 3.09 | -8.4 |
| 3.59 | -5.9 |
| 4.09 | -4.2 |
| 5.09 | -2.2 |
| 6.09 | -1.2 |
| 8.09 | -0.6 |

CC#CC=O and CS, C···S

| distance (Å) | interaction energy (kcal/mol) |
| --- | --- |
| 3.28 | -2.6 |
| 3.48 | -3.9 |
| 3.68 | -4.2 |
| 3.88 | -4.0 |
| 4.08 | -3.6 |
| 4.38 | -3.0 |
| 4.68 | -2.3 |
| 5.18 | -1.6 |
| 5.68 | -1.1 |
| 6.68 | -0.6 |
| 7.68 | -0.3 |
| 9.68 | -0.1 |

C#CC/C=N/N and CC(N)=O, N···H

| distance (Å) | interaction energy (kcal/mol) |
| --- | --- |
| 1.68 | -5.9 |
| 1.88 | -9.6 |
| 2.08 | -10.5 |
| 2.28 | -10.0 |
| 2.48 | -8.9 |
| 2.78 | -7.1 |
| 3.08 | -5.4 |
| 3.58 | -3.4 |
| 4.08 | -2.2 |
| 5.08 | -0.9 |
| 6.08 | -0.4 |
| 8.08 | -0.1 |

CN and OCCO, N···H

| distance (Å) | interaction energy (kcal/mol) |
| --- | --- |
| 1.50 | -4.2 |
| 1.70 | -9.2 |
| 1.90 | -10.3 |
| 2.10 | -9.7 |
| 2.30 | -8.4 |
| 2.60 | -6.4 |
| 2.90 | -4.7 |
| 3.40 | -2.8 |
| 3.90 | -1.6 |
| 4.90 | -0.6 |
| 5.90 | -0.3 |
| 7.90 | -0.1 |

C=C(C)CF and CC#N, C···C

| distance (Å) | interaction energy (kcal/mol) |
| --- | --- |
| 2.97 | -2.8 |
| 3.17 | -4.9 |
| 3.37 | -5.3 |
| 3.57 | -5.1 |
| 3.77 | -4.5 |
| 4.07 | -3.6 |
| 4.37 | -2.8 |
| 4.87 | -1.8 |
| 5.37 | -1.2 |
| 6.37 | -0.6 |
| 7.37 | -0.4 |
| 9.37 | -0.2 |